Reaction thermochemistry (calculated, isolated molecules, 298.15 K, ±0.4 to 1.2 kcal/mol)

reaction: type; heat of reaction (kcal/mol); Gibbs energy of reaction (kcal/mol)
CCc1coc(C(=O)OC)n1 + ClCl (chlorine) → CCc1coc(C(=O)OCCl)n1 + Cl (hydrogen chloride): chlorination of a saturated carbon; -27.6; -26.7
CCc1coc(C(=O)OC)n1 + O (water) → CCc1coc(C(=O)O)n1 + CO (methanol): hydrolysis of the C(=O)-O bond; 4.2; 3.2
CCc1coc(C(=O)OC)n1 + ClCl (chlorine) → CCc1nc(C(=O)OC)oc1Cl + Cl (hydrogen chloride): chlorination of the aromatic ring; -25.8; -25.4
CCc1coc(C(=O)OC)n1 + ClCl (chlorine) → COC(=O)c1nc(CCCl)co1 + Cl (hydrogen chloride): chlorination of a saturated carbon; -28.6; -27.7
CCc1coc(C(=O)OC)n1 + O[N+](=O)[O-] (nitric acid) → CCc1nc(C(=O)OC)oc1[N+](=O)[O-] + O (water): nitration of the aromatic ring with nitric acid; -22.3; -20.9
CCc1coc(C(=O)OC)n1 + C (methane) → CC (ethane) + COC(=O)c1nc(C)co1: exchange of groups with methane; 2.6; 1.6
CCc1coc(C(=O)OC)n1 + C (methane) → CCc1coc(C)n1 + COC=O (methyl formate): exchange of groups with methane; 0.8; -1.7
FC(F)C=Cc1cccc(C(F)(F)F)c1 + Br (hydrogen bromide) → FC(F)C(Br)Cc1cccc(C(F)(F)F)c1: addition of hydrogen bromide to the C=C bond; -14.4; -2.8
FC(F)C=Cc1cccc(C(F)(F)F)c1 + C (methane) → CC=Cc1cccc(C(F)(F)F)c1 + FCF: exchange of groups with methane; 6.0; 4.0
FC(F)C=Cc1cccc(C(F)(F)F)c1 + Cl (hydrogen chloride) → FC(F)C(Cl)Cc1cccc(C(F)(F)F)c1: addition of hydrogen chloride to the C=C bond; -12.4; -1.0
FC(F)C=Cc1cccc(C(F)(F)F)c1 + Br (hydrogen bromide) → FC(F)CC(Br)c1cccc(C(F)(F)F)c1: addition of hydrogen bromide to the C=C bond; -15.6; -4.3
FC(F)C=Cc1cccc(C(F)(F)F)c1 + ClCl (chlorine) → FC(F)C=Cc1cccc(C(F)(F)F)c1Cl + Cl (hydrogen chloride): chlorination of the aromatic ring; -25.0; -24.0
FC(F)C=Cc1cccc(C(F)(F)F)c1 + O[N+](=O)[O-] (nitric acid) → O=[N+]([O-])c1ccc(C=CC(F)F)cc1C(F)(F)F + O (water): nitration of the aromatic ring with nitric acid; -21.2; -19.5
FC(F)C=Cc1cccc(C(F)(F)F)c1 + Cl (hydrogen chloride) → FC(F)CC(Cl)c1cccc(C(F)(F)F)c1: addition of hydrogen chloride to the C=C bond; -13.4; -2.2
FC(F)C=Cc1cccc(C(F)(F)F)c1 + BrBr (bromine) → FC(F)C(Br)C(Br)c1cccc(C(F)(F)F)c1: addition of bromine to the C=C bond; -22.9; -10.4
CC(=O)OC=CON=O + Cl (hydrogen chloride) → CC(=O)OCC(Cl)ON=O: addition of hydrogen chloride to the C=C bond; -16.0; -4.9
CC(=O)OC=CON=O + C=CC=C (1,3-butadiene) → CC(=O)OC1CC=CCC1ON=O: Diels-Alder reaction with 1,3-butadiene; -45.9; -30.4
CC(=O)OC=CON=O + Br (hydrogen bromide) → CC(=O)OC(Br)CON=O: addition of hydrogen bromide to the C=C bond; -17.7; -6.5
CC(=O)OC=CON=O + Br (hydrogen bromide) → CC(=O)OCC(Br)ON=O: addition of hydrogen bromide to the C=C bond; -17.8; -6.8
CC(=O)OC=CON=O + O (water) → CC(=O)O (acetic acid) + O=NOC=CO: hydrolysis of the C(=O)-O bond; -1.4; -2.6
CC(=O)OC=CON=O + ClCl (chlorine) → O=NOC=COC(=O)CCl + Cl (hydrogen chloride): chlorination of a saturated carbon; -22.4; -21.5
CC(=O)OC=CON=O + [H][H] (hydrogen) → CC(=O)OCCON=O: hydrogenation of the C=C bond; -30.0; -21.0
CC(=O)OC=CON=O + O (water) → CC(=O)OC(O)CON=O: addition of water to the C=C bond; -19.4; -7.4
NCCOc1nnco1 + ClCl (chlorine) → NCCOc1nnc(Cl)o1 + Cl (hydrogen chloride): chlorination of the aromatic ring; -24.5; -24.0
NCCOc1nnco1 + ClCl (chlorine) → NC(Cl)COc1nnco1 + Cl (hydrogen chloride): chlorination of a saturated carbon; -34.3; -33.2
NCCOc1nnco1 + C (methane) → CCN (ethylamine) + COc1nnco1: exchange of groups with methane; 6.1; 4.0
NCCOc1nnco1 + ClCl (chlorine) → NCC(Cl)Oc1nnco1 + Cl (hydrogen chloride): chlorination of a saturated carbon; -28.6; -27.8
NCCOc1nnco1 + O[N+](=O)[O-] (nitric acid) → NCCOc1nnc([N+](=O)[O-])o1 + O (water): nitration of the aromatic ring with nitric acid; -16.8; -15.6
NCCOc1nnco1 + C (methane) → CCOc1nnco1 + CN (methylamine): exchange of groups with methane; 4.5; 2.4
CC(=O)C(C)(C)CCc1ccccc1 + ClCl (chlorine) → CC(=O)C(C)(C)CCc1ccccc1Cl + Cl (hydrogen chloride): chlorination of the aromatic ring; -30.5; -30.3
CC(=O)C(C)(C)CCc1ccccc1 + NO (hydroxylamine) → CC(=NO)C(C)(C)CCc1ccccc1 + O (water): oxime formation; -10.8; -9.8
CC(=O)C(C)(C)CCc1ccccc1 + CO (methanol) → COC(C)(O)C(C)(C)CCc1ccccc1: addition of methanol to the carbonyl group; -5.9; 7.5
CC(=O)C(C)(C)CCc1ccccc1 + [H][H] (hydrogen) → CC(O)C(C)(C)CCc1ccccc1: hydrogenation of the C=O bond; -13.0; -3.8
CC(=O)C(C)(C)CCc1ccccc1 + O[N+](=O)[O-] (nitric acid) → CC(=O)C(C)(C)CCc1cccc([N+](=O)[O-])c1 + O (water): nitration of the aromatic ring with nitric acid; -31.4; -30.1
CC(=O)C(C)(C)CCc1ccccc1 + O[N+](=O)[O-] (nitric acid) → CC(=O)C(C)(C)CCc1ccccc1[N+](=O)[O-] + O (water): nitration of the aromatic ring with nitric acid; -29.6; -28.1
CC(=O)C(C)(C)CCc1ccccc1 + O (water) → CC(O)(O)C(C)(C)CCc1ccccc1: hydration of the carbonyl group; -3.2; 8.5
CC(=O)C(C)(C)CCc1ccccc1 + C (methane) → CC(C)=O (acetone) + CC(C)CCc1ccccc1: exchange of groups with methane; 3.4; -0.2
C#CN1CC(C(F)(F)F)CC1=O + C (methane) → C#CN1CC(C)CC1=O + FC(F)F (fluoroform): exchange of groups with methane; 6.9; 5.2
C#CN1CC(C(F)(F)F)CC1=O + ClCl (chlorine) → C#CN1C(=O)CC(C(F)(F)F)C1Cl + Cl (hydrogen chloride): chlorination of a saturated carbon; -29.2; -28.5
C#CN1CC(C(F)(F)F)CC1=O + [H][H] (hydrogen) → C=CN1CC(C(F)(F)F)CC1=O: hydrogenation of the C#C bond to C=C; -52.2; -42.9
C#CN1CC(C(F)(F)F)CC1=O + ClCl (chlorine) → C#CN1CC(C(F)(F)F)C(Cl)C1=O + Cl (hydrogen chloride): chlorination of a saturated carbon; -24.2; -23.5
COC(=O)OC(=O)C1(CC(=O)c2nnsn2)NCNC1C(N)=O + C#N (hydrogen cyanide) → COC(=O)OC(=O)C1(CC(O)(C#N)c2nnsn2)NCNC1C(N)=O: addition of hydrogen cyanide to the carbonyl group; -10.0; 2.9
COC(=O)OC(=O)C1(CC(=O)c2nnsn2)NCNC1C(N)=O + O (water) → COC(=O)O + NC(=O)C1NCNC1(CC(=O)c1nnsn1)C(=O)O: hydrolysis of the C(=O)-O bond; -7.8; -9.7
COC(=O)OC(=O)C1(CC(=O)c2nnsn2)NCNC1C(N)=O + CN (methylamine) → CN=C(CC1(C(=O)OC(=O)OC)NCNC1C(N)=O)c1nnsn1 + O (water): imine formation with methylamine; -3.8; -2.6
COC(=O)OC(=O)C1(CC(=O)c2nnsn2)NCNC1C(N)=O + O (water) → COC(=O)OC(=O)C1(CC(O)(O)c2nnsn2)NCNC1C(N)=O: hydration of the carbonyl group; -8.6; 4.1
COC(=O)OC(=O)C1(CC(=O)c2nnsn2)NCNC1C(N)=O + ClCl (chlorine) → COC(=O)OC(=O)C1(CC(=O)c2nnsn2)NCNC1(Cl)C(N)=O + Cl (hydrogen chloride): chlorination of a saturated carbon; -28.9; -28.1
COC(=O)OC(=O)C1(CC(=O)c2nnsn2)NCNC1C(N)=O + C (methane) → CC1(CC(=O)c2nnsn2)NCNC1C(N)=O + COC(=O)OC=O: exchange of groups with methane; 5.0; 1.6
COC(=O)OC(=O)C1(CC(=O)c2nnsn2)NCNC1C(N)=O + O (water) → COC(=O)OC(=O)C1(CC(=O)c2nnsn2)NCNC1C(=O)O + N (ammonia): hydrolysis of the C(=O)-N bond; 6.6; 5.6
COC(=O)OC(=O)C1(CC(=O)c2nnsn2)NCNC1C(N)=O + CO (methanol) → COC(=O)OC(=O)C1(CC(O)(OC)c2nnsn2)NCNC1C(N)=O: addition of methanol to the carbonyl group; -13.7; 0.5
CC(=O)OC(C)Cc1ccc(N)cc1 + O (water) → CC(=O)O (acetic acid) + CC(O)Cc1ccc(N)cc1: hydrolysis of the C(=O)-O bond; 3.2; 1.6
CC(=O)OC(C)Cc1ccc(N)cc1 + O[N+](=O)[O-] (nitric acid) → CC(=O)OC(C)Cc1ccc(N)cc1[N+](=O)[O-] + O (water): nitration of the aromatic ring with nitric acid; -28.2; -26.4
CC(=O)OC(C)Cc1ccc(N)cc1 + ClCl (chlorine) → CC(=O)OC(C)Cc1ccc(N)cc1Cl + Cl (hydrogen chloride): chlorination of the aromatic ring; -30.2; -29.1
CC(=O)OC(C)Cc1ccc(N)cc1 + ClCl (chlorine) → CC(Cc1ccc(N)cc1)OC(=O)CCl + Cl (hydrogen chloride): chlorination of a saturated carbon; -23.2; -22.1
CC(=O)OC(C)Cc1ccc(N)cc1 + O[N+](=O)[O-] (nitric acid) → CC(=O)OC(C)Cc1ccc(N)c([N+](=O)[O-])c1 + O (water): nitration of the aromatic ring with nitric acid; -32.7; -30.7
CC(=O)OC(C)Cc1ccc(N)cc1 + C (methane) → CC (ethane) + CC(Cc1ccc(N)cc1)OC=O: exchange of groups with methane; 9.8; 9.6
CC(=O)OC(C)Cc1ccc(N)cc1 + C (methane) → CC (ethane) + CC(=O)OCCc1ccc(N)cc1: exchange of groups with methane; 7.0; 5.7
CC(=O)OC(C)Cc1ccc(N)cc1 + ClCl (chlorine) → CC(=O)OC(C)C(Cl)c1ccc(N)cc1 + Cl (hydrogen chloride): chlorination of a saturated carbon; -29.0; -28.2
N#CCC(=N)N + C (methane) → CC#N (acetonitrile) + CC(=N)N: exchange of groups with methane; -0.9; -2.2
N#CCC(=N)N + [H][H] (hydrogen) → N#CCC(N)N: hydrogenation of the C=N bond; -15.1; -6.3
N#CCC(=N)N + ClCl (chlorine) → N#CC(Cl)C(=N)N + Cl (hydrogen chloride): chlorination of a saturated carbon; -21.4; -20.9
N#CCC(=N)N + C (methane) → C#N (hydrogen cyanide) + CCC(=N)N: exchange of groups with methane; 8.1; 7.6
N#CCC(=N)N + O (water) → N=C(N)CC(N)=O: addition of water to the C≡N bond; -20.6; -9.1
COc1c[nH]c(Oc2ccccc2)c1 + ClCl (chlorine) → COc1c[nH]c(Oc2ccc(Cl)cc2)c1 + Cl (hydrogen chloride): chlorination of the aromatic ring; -28.9; -28.3
COc1c[nH]c(Oc2ccccc2)c1 + O[N+](=O)[O-] (nitric acid) → COc1c[nH]c(Oc2ccccc2)c1[N+](=O)[O-] + O (water): nitration of the aromatic ring with nitric acid; -26.0; -24.1
COc1c[nH]c(Oc2ccccc2)c1 + ClCl (chlorine) → COc1c[nH]c(Oc2ccccc2Cl)c1 + Cl (hydrogen chloride): chlorination of the aromatic ring; -26.6; -26.1
COc1c[nH]c(Oc2ccccc2)c1 + ClCl (chlorine) → ClCOc1c[nH]c(Oc2ccccc2)c1 + Cl (hydrogen chloride): chlorination of a saturated carbon; -30.8; -29.8
COc1c[nH]c(Oc2ccccc2)c1 + O[N+](=O)[O-] (nitric acid) → COc1c[nH]c(Oc2cccc([N+](=O)[O-])c2)c1 + O (water): nitration of the aromatic ring with nitric acid; -30.2; -28.5
C=CCC(N)=O + O (water) → NC(=O)CCCO: addition of water to the C=C bond; -11.4; 0.6
C=CCC(N)=O + Br (hydrogen bromide) → NC(=O)CCCBr: addition of hydrogen bromide to the C=C bond; -19.3; -8.3
C=CCC(N)=O + C (methane) → C=CCC (1-butene) + NC=O (formamide): exchange of groups with methane; 7.7; 5.7
C=CCC(N)=O + ClCl (chlorine) → C=CC(Cl)C(N)=O + Cl (hydrogen chloride): chlorination of a saturated carbon; -28.7; -27.8
C=CCC(N)=O + C (methane) → C=C (ethylene) + CCC(N)=O: exchange of groups with methane; 4.0; 2.6
C=CCC(N)=O + Cl (hydrogen chloride) → NC(=O)CCCCl: addition of hydrogen chloride to the C=C bond; -17.1; -6.4
C=CCC(N)=O + [H][H] (hydrogen) → CCCC(N)=O: hydrogenation of the C=C bond; -31.3; -23.1
C=CCC(N)=O + C=CC=C (1,3-butadiene) → NC(=O)CC1CC=CCC1: Diels-Alder reaction with 1,3-butadiene; -40.9; -26.1
CSc1cccc(C=CCCN)c1 + O[N+](=O)[O-] (nitric acid) → CSc1cccc(C=CCCN)c1[N+](=O)[O-] + O (water): nitration of the aromatic ring with nitric acid; -24.3; -22.9
CSc1cccc(C=CCCN)c1 + O[N+](=O)[O-] (nitric acid) → CSc1cc(C=CCCN)ccc1[N+](=O)[O-] + O (water): nitration of the aromatic ring with nitric acid; -25.4; -23.8
CSc1cccc(C=CCCN)c1 + ClCl (chlorine) → CSc1cccc(C=CCCN)c1Cl + Cl (hydrogen chloride): chlorination of the aromatic ring; -27.0; -26.1
CSc1cccc(C=CCCN)c1 + ClCl (chlorine) → NCCC=Cc1cccc(SCCl)c1 + Cl (hydrogen chloride): chlorination of a saturated carbon; -26.7; -25.9
CSc1cccc(C=CCCN)c1 + C (methane) → C=Cc1cccc(SC)c1 + CCCN: exchange of groups with methane; 6.1; 3.6
CSc1cccc(C=CCCN)c1 + [H][H] (hydrogen) → CSc1cccc(CCCCN)c1: hydrogenation of the C=C bond; -25.2; -16.5
CSc1cccc(C=CCCN)c1 + Br (hydrogen bromide) → CSc1cccc(CC(Br)CCN)c1: addition of hydrogen bromide to the C=C bond; -14.8; -3.7
CSc1cccc(C=CCCN)c1 + ClCl (chlorine) → CSc1cccc(C=CCC(N)Cl)c1 + Cl (hydrogen chloride): chlorination of a saturated carbon; -35.6; -34.7